# Geometry of COC1=C[C@H](C(C)C)C1, C8H14O (computed, isolated molecules, Å, at the energy minimum)

Rotational constants (GHz): 3.891, 0.831, 0.727

23
COC1=C[C@H](C(C)C)C1
H -1.0007 -3.0158 -1.2971
C -0.6850 -1.3848 0.0991
H 1.8693 3.1557 -1.3191
H 1.2605 -0.9044 0.8775
H 0.5112 0.9823 2.2531
C -0.2214 -2.3046 -1.0231
H -1.8943 -2.8872 1.0939
C 0.4003 -0.3796 0.4492
H 0.0472 -1.7376 -1.9142
H -1.4215 -1.5463 2.1386
H -0.2390 -2.7757 1.6898
C 0.3779 1.6670 0.1667
H -1.1220 0.8527 1.5502
C -0.0536 0.8328 1.3339
C 0.8352 3.4733 -1.1765
C -1.0875 -2.1924 1.3267
C 0.7729 0.6458 -0.6128
H -1.5532 -0.8166 -0.2530
H 0.6554 -2.8748 -0.7086
O 0.3412 3.0023 0.0688
H 1.2022 0.5631 -1.5993
H 0.7795 4.5558 -1.1484
H 0.2254 3.0889 -1.9956